Conformers, calculated (isolated molecules, atoms numbered as in the SMILES, hydrogens last, ±0.004 eV):

**C#CC1(NCc2cnnnc2[Si](C)(C)C)[C@H](CN)C[C@H]1CN**

conformer	shape	relative energy (eV)
1	C2-C3-N4-C5 -57°; C3-N4-C5-C6 -167°; N4-C5-C6-C7 113°; N10-C11-Si12-C13 154°; C3-C16-C17-N18 79°; hydrogen bond N4-H···N22 2.20 Å	0.000
2	C2-C3-N4-C5 -54°; C3-N4-C5-C6 178°; N4-C5-C6-C7 -93°; N10-C11-Si12-C13 -130°; C3-C16-C17-N18 56°; hydrogen bond N4-H···N18 2.29 Å	0.019
3	C2-C3-N4-C5 -69°; C3-N4-C5-C6 79°; N4-C5-C6-C7 -127°; N10-C11-Si12-C13 -149°; C3-C16-C17-N18 -177°; hydrogen bond N4-H···N22 2.11 Å	0.047
4	C2-C3-N4-C5 -46°; C3-N4-C5-C6 -71°; N4-C5-C6-C7 109°; N10-C11-Si12-C13 39°; C3-C16-C17-N18 -173°	0.102
5	C2-C3-N4-C5 -70°; C3-N4-C5-C6 172°; N4-C5-C6-C7 -74°; N10-C11-Si12-C13 -108°; C3-C16-C17-N18 -71°; hydrogen bond N4-H···N18 2.13 Å	0.126

**C#C[C@]1(NCc2cnnnc2[Si](C)(C)C)[C@@H](CN)C[C@H]1CN**

conformer	shape	relative energy (eV)
1	C2-C3-N4-C5 -47°; C3-N4-C5-C6 -161°; N4-C5-C6-C7 12°; N10-C11-Si12-C13 -101°; C3-C16-C17-N18 -76°; hydrogen bond N4-H···N22 2.27 Å	0.000
2	C2-C3-N4-C5 57°; C3-N4-C5-C6 -64°; N4-C5-C6-C7 109°; N10-C11-Si12-C13 53°; C3-C16-C17-N18 -55°; hydrogen bond N4-H···N18 2.28 Å	0.055
3	C2-C3-N4-C5 50°; C3-N4-C5-C6 -140°; N4-C5-C6-C7 86°; N10-C11-Si12-C13 130°; C3-C16-C17-N18 -55°; hydrogen bond N4-H···N18 2.22 Å; hydrogen bond N22-H···N4 2.28 Å	0.099
4	C2-C3-N4-C5 36°; C3-N4-C5-C6 73°; N4-C5-C6-C7 -95°; N10-C11-Si12-C13 114°; C3-C16-C17-N18 -75°; hydrogen bond N4-H···N18 2.17 Å	0.139
5	C2-C3-N4-C5 -53°; C3-N4-C5-C6 -166°; N4-C5-C6-C7 110°; N10-C11-Si12-C13 -78°; C3-C16-C17-N18 168°	0.167

**Nc1ccc2cccc(C(=O)O)c2c1**

conformer	shape	relative energy (eV)
1	H15-N1-C2-C3 -29°; C8-C9-C10-O11 170°; C9-C10-O12-H22 179°	0.000
2	H15-N1-C2-C3 30°; C8-C9-C10-O11 20°; C9-C10-O12-H22 178°	0.079
3	H15-N1-C2-C3 162°; C8-C9-C10-O11 -42°; C9-C10-O12-H22 -2°	0.234